Conformers, calculated (isolated molecules, atoms numbered as in the SMILES, hydrogens last, machine-learned potential, ±0.4 kJ/mol):

C=C(CO/C=C/C(C)=O)Oc1ccccc1

conformer: shape, energy above the lowest (kJ/mol)
- 1: C1-C2-C3-O4 113°; C2-C3-O4-C5 177°; C3-O4-C5-C6 1°; C5-C6-C7-C8 0°; C1-C2-O10-C11 -8°, 0.0
- 2: C1-C2-C3-O4 -16°; C2-C3-O4-C5 -79°; C3-O4-C5-C6 4°; C5-C6-C7-C8 1°; C1-C2-O10-C11 0°, 0.3
- 3: C1-C2-C3-O4 114°; C2-C3-O4-C5 178°; C3-O4-C5-C6 1°; C5-C6-C7-C8 -178°; C1-C2-O10-C11 -10°, 0.7
- 4: C1-C2-C3-O4 -122°; C2-C3-O4-C5 -174°; C3-O4-C5-C6 -2°; C5-C6-C7-C8 0°; C1-C2-O10-C11 -135°, 5.7
- 5: C1-C2-C3-O4 -121°; C2-C3-O4-C5 -175°; C3-O4-C5-C6 -2°; C5-C6-C7-C8 0°; C1-C2-O10-C11 -136°, 5.8

C=C(CO/C=C\C(C)=O)Oc1ccccc1

- 1: C1-C2-C3-O4 -2°; C2-C3-O4-C5 -79°; C3-O4-C5-C6 173°; C5-C6-C7-C8 1°; C1-C2-O10-C11 -1°, 0.0
- 2: C1-C2-C3-O4 4°; C2-C3-O4-C5 79°; C3-O4-C5-C6 -173°; C5-C6-C7-C8 0°; C1-C2-O10-C11 1°, 0.1
- 3: C1-C2-C3-O4 1°; C2-C3-O4-C5 -177°; C3-O4-C5-C6 -177°; C5-C6-C7-C8 -1°; C1-C2-O10-C11 0°, 3.4
- 4: C1-C2-C3-O4 -114°; C2-C3-O4-C5 -88°; C3-O4-C5-C6 168°; C5-C6-C7-C8 2°; C1-C2-O10-C11 -121°, 5.3
- 5: C1-C2-C3-O4 3°; C2-C3-O4-C5 -80°; C3-O4-C5-C6 175°; C5-C6-C7-C8 1°; C1-C2-O10-C11 -110°, 6.6

C=C(CO/C=C/C(C)C)CC(C)=O

- 1: C1-C2-C3-O4 1°; C2-C3-O4-C5 -179°; C3-O4-C5-C6 -2°; C5-C6-C7-C8 -121°; C1-C2-C10-C11 -106°, 0.0
- 2: C1-C2-C3-O4 -120°; C2-C3-O4-C5 -176°; C3-O4-C5-C6 -2°; C5-C6-C7-C8 119°; C1-C2-C10-C11 -104°, 1.5
- 3: C1-C2-C3-O4 -122°; C2-C3-O4-C5 -103°; C3-O4-C5-C6 3°; C5-C6-C7-C8 118°; C1-C2-C10-C11 -109°, 1.6
- 4: C1-C2-C3-O4 3°; C2-C3-O4-C5 83°; C3-O4-C5-C6 -7°; C5-C6-C7-C8 122°; C1-C2-C10-C11 -109°, 2.6

C=C(CO/C=C\C(C)C)CC(C)=O

- 1: C1-C2-C3-O4 -124°; C2-C3-O4-C5 -164°; C3-O4-C5-C6 167°; C5-C6-C7-C8 123°; C1-C2-C10-C11 110°, 0.0
- 2: C1-C2-C3-O4 130°; C2-C3-O4-C5 160°; C3-O4-C5-C6 169°; C5-C6-C7-C8 -113°; C1-C2-C10-C11 -101°, 4.0
- 3: C1-C2-C3-O4 -4°; C2-C3-O4-C5 -176°; C3-O4-C5-C6 -167°; C5-C6-C7-C8 126°; C1-C2-C10-C11 104°, 5.0
- 4: C1-C2-C3-O4 -2°; C2-C3-O4-C5 -177°; C3-O4-C5-C6 -171°; C5-C6-C7-C8 -124°; C1-C2-C10-C11 105°, 5.2
- 5: C1-C2-C3-O4 -121°; C2-C3-O4-C5 -161°; C3-O4-C5-C6 -160°; C5-C6-C7-C8 -112°; C1-C2-C10-C11 -106°, 5.5

C=C(CO/C=C/C(C)C)OC

- 1: C1-C2-C3-O4 0°; C2-C3-O4-C5 180°; C3-O4-C5-C6 0°; C5-C6-C7-C8 -119°; C1-C2-O10-C11 0°, 0.0
- 2: C1-C2-C3-O4 -13°; C2-C3-O4-C5 -81°; C3-O4-C5-C6 6°; C5-C6-C7-C8 -122°; C1-C2-O10-C11 -2°, 4.4

C=C(CO/C=C\C(C)C)OC

- 1: C1-C2-C3-O4 -1°; C2-C3-O4-C5 -80°; C3-O4-C5-C6 169°; C5-C6-C7-C8 -122°; C1-C2-O10-C11 -1°, 0.0
- 2: C1-C2-C3-O4 2°; C2-C3-O4-C5 -177°; C3-O4-C5-C6 -169°; C5-C6-C7-C8 116°; C1-C2-O10-C11 0°, 3.6
- 3: C1-C2-C3-O4 -112°; C2-C3-O4-C5 -85°; C3-O4-C5-C6 169°; C5-C6-C7-C8 -122°; C1-C2-O10-C11 4°, 3.8
- 4: C1-C2-C3-O4 -112°; C2-C3-O4-C5 -171°; C3-O4-C5-C6 -164°; C5-C6-C7-C8 124°; C1-C2-O10-C11 4°, 6.6
- 5: C1-C2-C3-O4 -111°; C2-C3-O4-C5 -177°; C3-O4-C5-C6 169°; C5-C6-C7-C8 121°; C1-C2-O10-C11 3°, 7.1